Reaction enthalpies from bond strengths, calculated (gas phase, 298.15 K, bond dissociation enthalpies in kJ/mol, ±2 kJ/mol)

CS(=O)(=O)C1CN(C(N)=O)CCO1 + water, O -> CS(=O)(=O)C1CN(C(=O)O)CCO1 + ammonia, N: ΔH 0.9 kJ/mol
  broken: C-N in CS(=O)(=O)C1CN(C(N)=O)CCO1 408.5, O-H in water, O 496.4
  formed: C-O in CS(=O)(=O)C1CN(C(=O)O)CCO1 455.4, N-H in ammonia, N 448.6